Dissociation curves of F[C@@H]1C=CCC1 and acetic acid (CC(=O)O), F···H (computed, gas phase, molecules kept rigid in the shapes that they have in contact, zero with the same shapes far apart, from a machine-learned potential, ±0.4 kJ/mol):

distance (Å): energy (kJ/mol)
1.40: -7
1.60: -29
1.80: -34
2.00: -31
2.20: -27
2.50: -20
2.80: -15
3.30: -9
3.80: -6
4.80: -2
5.80: -1
7.80: 0